## Bond dissociation enthalpies (calculated, isolated molecules, 298.15 K, some bonds left out, machine-learned potential, ±2 kJ/mol)

### CC(=O)C(CF)CC=O

bond  radicals formed                             bond dissociation enthalpy (kJ/mol)
C-C   CC(=O)[CH]CF + [CH2]C=O                     321.4
C-C   C[C]=O (acetyl radical) + O=CC[CH]CF        349.2
C-C   CC(=O)[CH]CC=O + [CH2]F                     350.8
C-C   [CH2]C(CF)C(C)=O + [CH]=O (formyl radical)  355.9
C-C   [CH3] (methyl radical) + O=[C]C(CF)CC=O     359.0
C-H   CC(=O)C(CF)C[C]=O + [H] (hydrogen atom)     379.1
C-H   CC(=O)[C](CF)CC=O + [H] (hydrogen atom)     385.5
C-H   CC(=O)C([CH]C=O)CF + [H] (hydrogen atom)    386.9
C-H   [CH2]C(=O)C(CF)CC=O + [H] (hydrogen atom)   403.6
C-H   CC(=O)C([CH]F)CC=O + [H] (hydrogen atom)    418.0
C-F   [CH2]C(CC=O)C(C)=O + [F] (fluorine atom)    468.1

### COC(=O)c1cc(CO)[nH]n1

bond  radicals formed                                     bond dissociation enthalpy (kJ/mol)
C-O   [CH2]c1cc(C(=O)OC)n[nH]1 + [OH] (hydroxyl radical)  342.3
C-H   COC(=O)c1cc([CH]O)[nH]n1 + [H] (hydrogen atom)      354.0
C-O   [CH3] (methyl radical) + [O]C(=O)c1cc(CO)[nH]n1     367.9
C-H   [CH2]OC(=O)c1cc(CO)[nH]n1 + [H] (hydrogen atom)     414.7
C-O   C[O] (methoxy radical) + O=[C]c1cc(CO)[nH]n1        417.5
O-H   COC(=O)c1cc(C[O])[nH]n1 + [H] (hydrogen atom)       441.7
C-C   COC(=O)c1c[c][nH]n1 + [CH2]O                        450.1
N-H   COC(=O)C1=N[N]C(CO)=C1 + [H] (hydrogen atom)        453.5
C-C   CO[C]=O + OCc1c[c]n[nH]1                            463.7
C-H   COC(=O)c1[c]c(CO)[nH]n1 + [H] (hydrogen atom)       510.3

### COCCC(=S)N(C)C

bond  radicals formed                            bond dissociation enthalpy (kJ/mol)
C-N   C[N]C(=S)CCOC + [CH3] (methyl radical)     328.2
C-C   [CH2]OC + [CH2]C(=S)N(C)C                  329.6
C-C   [CH2]COC + CN(C)[C]=S                      346.2
C-O   [CH3] (methyl radical) + CN(C)C(=S)CC[O]   352.3
C-O   C[O] (methoxy radical) + [CH2]CC(=S)N(C)C  364.6
C-H   [CH2]N(C)C(=S)CCOC + [H] (hydrogen atom)   380.6
C-H   COC[CH]C(=S)N(C)C + [H] (hydrogen atom)    383.5
C-N   COCC[C]=S + C[N]C                          385.6
C-H   CO[CH]CC(=S)N(C)C + [H] (hydrogen atom)    400.1
C-H   [CH2]OCCC(=S)N(C)C + [H] (hydrogen atom)   404.1

### CC(=O)Nc1cc(C)cc(C(C)C)c1

bond  radicals formed                                      bond dissociation enthalpy (kJ/mol)
C-C   C[CH]c1cc(C)cc(NC(C)=O)c1 + [CH3] (methyl radical)   320.4
C-N   C[C]=O (acetyl radical) + Cc1cc([NH])cc(C(C)C)c1     346.4
C-H   C[C](C)c1cc(C)cc(NC(C)=O)c1 + [H] (hydrogen atom)    363.8
C-C   [CH3] (methyl radical) + Cc1cc(N[C]=O)cc(C(C)C)c1    366.3
C-H   [CH2]c1cc(NC(C)=O)cc(C(C)C)c1 + [H] (hydrogen atom)  375.1
N-H   CC(=O)[N]c1cc(C)cc(C(C)C)c1 + [H] (hydrogen atom)    400.5
C-H   [CH2]C(=O)Nc1cc(C)cc(C(C)C)c1 + [H] (hydrogen atom)  410.4
C-C   CC(=O)Nc1c[c]cc(C)c1 + C[CH]C (isopropyl radical)    422.8
C-H   [CH2]C(C)c1cc(C)cc(NC(C)=O)c1 + [H] (hydrogen atom)  425.8
C-C   CC(=O)Nc1c[c]cc(C(C)C)c1 + [CH3] (methyl radical)    431.7
C-N   CC([NH])=O + Cc1c[c]cc(C(C)C)c1                      459.2
C-H   CC(=O)Nc1cc(C)[c]c(C(C)C)c1 + [H] (hydrogen atom)    471.9
C-H   CC(=O)Nc1[c]c(C(C)C)cc(C)c1 + [H] (hydrogen atom)    472.6
C-H   CC(=O)Nc1[c]c(C)cc(C(C)C)c1 + [H] (hydrogen atom)    473.3

### CC(S)P(CC=O)c1ccc(S(N)(=O)=O)cc1C=NO

bond  radicals formed                                                  bond dissociation enthalpy (kJ/mol)
N-O   CC(S)P(CC=O)c1ccc(S(N)(=O)=O)cc1C=[N] + [OH] (hydroxyl radical)  268.1
C-P   C[CH]S + NS(=O)(=O)c1ccc([P]CC=O)c(C=NO)c1                       274.4
C-P   CC(S)[P]c1ccc(S(N)(=O)=O)cc1C=NO + [CH2]C=O                      274.5
C-S   C[CH]P(CC=O)c1ccc(S(N)(=O)=O)cc1C=NO + [SH] (sulfanyl radical)   293.0
N-S   CC(S)P(CC=O)c1ccc([S](=O)=O)cc1C=NO + [NH2] (amino radical)      325.0
C-C   [CH2]P(c1ccc(S(N)(=O)=O)cc1C=NO)C(C)S + [CH]=O (formyl radical)  332.1
C-C   [CH3] (methyl radical) + NS(=O)(=O)c1ccc(P([CH]S)CC=O)c(C=NO)c1  334.5
O-H   CC(S)P(CC=O)c1ccc(S(N)(=O)=O)cc1C=N[O] + [H] (hydrogen atom)     353.8
C-S   CC(S)P(CC=O)c1cc[c]cc1C=NO + N[S](=O)=O                          355.6
C-P   CC(S)[P]CC=O + NS(=O)(=O)c1cc[c]c(C=NO)c1                        355.7
S-H   CC([S])P(CC=O)c1ccc(S(N)(=O)=O)cc1C=NO + [H] (hydrogen atom)     367.7
C-H   CC(S)P(C[C]=O)c1ccc(S(N)(=O)=O)cc1C=NO + [H] (hydrogen atom)     376.5
C-H   CC(S)P([CH]C=O)c1ccc(S(N)(=O)=O)cc1C=NO + [H] (hydrogen atom)    376.9
C-H   C[C](S)P(CC=O)c1ccc(S(N)(=O)=O)cc1C=NO + [H] (hydrogen atom)     379.2
C-H   [CH2]C(S)P(CC=O)c1ccc(S(N)(=O)=O)cc1C=NO + [H] (hydrogen atom)   427.6
C-H   CC(S)P(CC=O)c1ccc(S(N)(=O)=O)cc1[C]=NO + [H] (hydrogen atom)     432.6
N-H   CC(S)P(CC=O)c1ccc(S([NH])(=O)=O)cc1C=NO + [H] (hydrogen atom)    448.4
C-C   CC(S)P(CC=O)c1[c]cc(S(N)(=O)=O)cc1 + [CH]=NO                     466.1
C-H   CC(S)P(CC=O)c1[c]cc(S(N)(=O)=O)cc1C=NO + [H] (hydrogen atom)     468.8
C-H   CC(S)P(CC=O)c1c[c]c(S(N)(=O)=O)cc1C=NO + [H] (hydrogen atom)     482.5
C-H   CC(S)P(CC=O)c1ccc(S(N)(=O)=O)[c]c1C=NO + [H] (hydrogen atom)     486.2

### O=CC1C=N1

bond  radicals formed                      bond dissociation enthalpy (kJ/mol)
C-C   [CH]=O (formyl radical) + [CH]1C=N1  372.3
C-H   O=[C]C1C=N1 + [H] (hydrogen atom)    380.0
C-H   O=C[C]1C=N1 + [H] (hydrogen atom)    415.6
C-H   O=CC1[C]=N1 + [H] (hydrogen atom)    420.4

### NNCOC1(Cl)NC1(Br)C(N)=O

bond  radicals formed                                    bond dissociation enthalpy (kJ/mol)
N-N   [NH2] (amino radical) + [NH]COC1(Cl)NC1(Br)C(N)=O  283.4
C-Br  NNCOC1(Cl)N[C]1C(N)=O + [Br] (bromine atom)        292.6
C-N   [NH]N + [CH2]OC1(Cl)NC1(Br)C(N)=O                  306.1
N-H   N[N]COC1(Cl)NC1(Br)C(N)=O + [H] (hydrogen atom)    343.7
N-H   [NH]NCOC1(Cl)NC1(Br)C(N)=O + [H] (hydrogen atom)   348.0
C-Cl  NNCO[C]1NC1(Br)C(N)=O + [Cl] (chlorine atom)       357.3
C-C   NNCOC1(Cl)N[C]1Br + N[C]=O                         378.3
C-O   NNC[O] + NC(=O)C1(Br)N[C]1Cl                       388.2
C-H   NN[CH]OC1(Cl)NC1(Br)C(N)=O + [H] (hydrogen atom)   410.7
N-H   NNCOC1(Cl)[N]C1(Br)C(N)=O + [H] (hydrogen atom)    420.7
C-N   NNCOC1(Cl)NC1(Br)[C]=O + [NH2] (amino radical)     430.0
N-H   [NH]C(=O)C1(Br)NC1(Cl)OCNN + [H] (hydrogen atom)   481.8

### CC(=O)C(C)CCS(C)(=O)=O

bond  radicals formed                                   bond dissociation enthalpy (kJ/mol)
C-S   CC(=O)C(C)CC[S](=O)=O + [CH3] (methyl radical)    300.3
C-S   [CH2]CC(C)C(C)=O + C[S](=O)=O                     313.5
C-C   C[CH]C(C)=O + [CH2]CS(C)(=O)=O                    340.9
C-C   CC(=O)[CH]CCS(C)(=O)=O + [CH3] (methyl radical)   341.4
C-C   C[C]=O (acetyl radical) + C[CH]CCS(C)(=O)=O       354.2
C-C   [CH3] (methyl radical) + CC([C]=O)CCS(C)(=O)=O    363.5
C-H   C[C](CCS(C)(=O)=O)C(C)=O + [H] (hydrogen atom)    370.0
C-C   [CH2]C(C)C(C)=O + [CH2]S(C)(=O)=O                 402.0
C-H   [CH2]C(=O)C(C)CCS(C)(=O)=O + [H] (hydrogen atom)  405.0
C-H   CC(=O)C(C)[CH]CS(C)(=O)=O + [H] (hydrogen atom)   406.1
C-H   CC(=O)C(C)C[CH]S(C)(=O)=O + [H] (hydrogen atom)   420.3
C-H   [CH2]C(CCS(C)(=O)=O)C(C)=O + [H] (hydrogen atom)  424.2
C-H   [CH2]S(=O)(=O)CCC(C)C(C)=O + [H] (hydrogen atom)  438.4